Calculated conformers (isolated molecules, atoms numbered as in the SMILES, hydrogens last, from a machine-learned potential, ±0.4 kJ/mol):

O=[N+]([O-])[C@H]1N[C@H](/N=N/c2cnncn2)[C@@H](CF)N1C(F)F:

conformer: shape | energy above the lowest (kJ/mol)
1: O1-N2-C4-N5 120°; N5-C6-N7-N8 -3°; N7-N8-C9-C10 -140°; C6-C15-C16-F17 -176°; C15-N18-C19-F20 -71° | 0.0
2: O1-N2-C4-N5 -64°; N5-C6-N7-N8 147°; N7-N8-C9-C10 140°; C6-C15-C16-F17 -176°; C15-N18-C19-F20 -72° | 2.6
3: O1-N2-C4-N5 -95°; N5-C6-N7-N8 122°; N7-N8-C9-C10 -33°; C6-C15-C16-F17 -73°; C15-N18-C19-F20 -56° | 6.8
4: O1-N2-C4-N5 -62°; N5-C6-N7-N8 144°; N7-N8-C9-C10 -32°; C6-C15-C16-F17 -172°; C15-N18-C19-F20 -152° | 10.0

CC(C)C[C@H](C)c1nc[nH]c1NC(=O)[C@H]1CC[C@H]2CCOC[C@@H]2N1:

1: C1-C2-C4-C5 -178°; C2-C4-C5-C6 178°; C4-C5-C7-N8 58°; N10-C11-N12-C13 4°; C11-N12-C13-O14 -1°; hydrogen bond N10-H···O14 2.07 Å; hydrogen bond N12-H···N24 2.11 Å | 0.0
2: C1-C2-C4-C5 -144°; C2-C4-C5-C6 -60°; C4-C5-C7-N8 -121°; N10-C11-N12-C13 4°; C11-N12-C13-O14 -2°; hydrogen bond N10-H···O14 2.06 Å; hydrogen bond N12-H···N24 2.12 Å | 14.2
3: C1-C2-C4-C5 -57°; C2-C4-C5-C6 -56°; C4-C5-C7-N8 64°; N10-C11-N12-C13 1°; C11-N12-C13-O14 0°; hydrogen bond N10-H···O14 2.06 Å; hydrogen bond N12-H···N24 2.08 Å | 24.3
4: C1-C2-C4-C5 -58°; C2-C4-C5-C6 -62°; C4-C5-C7-N8 90°; N10-C11-N12-C13 6°; C11-N12-C13-O14 0°; hydrogen bond N10-H···O14 2.10 Å; hydrogen bond N12-H···N24 2.05 Å | 24.5
5: C1-C2-C4-C5 50°; C2-C4-C5-C6 -175°; C4-C5-C7-N8 -115°; N10-C11-N12-C13 -1°; C11-N12-C13-O14 -1°; hydrogen bond N10-H···O14 2.06 Å; hydrogen bond N12-H···N24 2.12 Å | 36.4

CC(C)C[C@H](C)c1nc[nH]c1NC(=O)[C@H]1CC[C@@H]2CCOC[C@@H]2N1:

1: C1-C2-C4-C5 -180°; C2-C4-C5-C6 177°; C4-C5-C7-N8 -119°; N10-C11-N12-C13 -1°; C11-N12-C13-O14 1°; C13 on C15 equatorial; C19 on C18 equatorial; C22 on C23 axial; C17 on C18 axial; N24 on C23 equatorial; hydrogen bond N10-H···O14 2.05 Å | 0.0
2: C1-C2-C4-C5 -57°; C2-C4-C5-C6 -58°; C4-C5-C7-N8 70°; N10-C11-N12-C13 3°; C11-N12-C13-O14 1°; C13 on C15 equatorial; C19 on C18 equatorial; C22 on C23 axial; C17 on C18 axial; N24 on C23 equatorial; hydrogen bond N10-H···O14 2.07 Å | 1.9
3: C1-C2-C4-C5 -179°; C2-C4-C5-C6 -59°; C4-C5-C7-N8 73°; N10-C11-N12-C13 2°; C11-N12-C13-O14 2°; C13 on C15 equatorial; C19 on C18 equatorial; C22 on C23 axial; C17 on C18 axial; N24 on C23 equatorial; hydrogen bond N10-H···O14 2.08 Å | 2.0
4: C1-C2-C4-C5 93°; C2-C4-C5-C6 72°; C4-C5-C7-N8 -78°; N10-C11-N12-C13 3°; C11-N12-C13-O14 -2°; C13 on C15 equatorial; C19 on C18 equatorial; C22 on C23 axial; C17 on C18 axial; N24 on C23 equatorial; hydrogen bond N10-H···O14 2.04 Å | 9.5
5: C1-C2-C4-C5 -57°; C2-C4-C5-C6 -60°; C4-C5-C7-N8 -171°; N10-C11-N12-C13 2°; C11-N12-C13-O14 -1°; hydrogen bond N10-H···O14 2.02 Å | 23.7

OCBF:

1: H5-O1-C2-B3 0°; O1-C2-B3-F4 0° | 0.0
2: H5-O1-C2-B3 -179°; O1-C2-B3-F4 179° | 3.2
3: H5-O1-C2-B3 -179°; O1-C2-B3-F4 1° | 3.9